Reaction thermochemistry (computed, isolated molecules, 298.15 K, ±0.6 kcal/mol)

reaction                               ΔH (kcal/mol)  ΔG (kcal/mol)
COC1CC(CO)CO1 ⇌ C=C1COC(OC)C1 + O      9.7            -2.1
O=C(O)C1CCCSC1 + C ⇌ CC1CCCSC1 + O=CO  8.3            6.5